Isomers (calculated, gas phase, 298.15 K, ±0.012 eV):

**C12H17N3O3**

isomer: relative enthalpy (eV)
- CCO[C@H]1CCCCC[C@H]1C#COc1nnno1: 0.000
- CCO[C@H]1CCCCC[C@@H]1C#COc1nnno1: 0.023

**C18H22N2O3S**

- C#C[C@H]1C[C@H](C=C)[C@@]1(CC)CC(=O)c1c(N)cncc1S(C)(=O)=O: 0.000
- C#C[C@H]1C[C@@H](C=C)[C@]1(CC)CC(=O)c1c(N)cncc1S(C)(=O)=O: 0.045
- C#C[C@H]1C[C@@H](C=C)[C@@]1(CC)CC(=O)c1c(N)cncc1S(C)(=O)=O: 0.073
- C#C[C@H]1C[C@H](C=C)[C@]1(CC)CC(=O)c1c(N)cncc1S(C)(=O)=O: 0.103

**C9H12F6N2O**

- FC(F)(F)O[C@H]1N[C@H]2CCNC[C@H]2[C@@H]1C(F)(F)F: 0.000
- FC(F)(F)O[C@H]1N[C@H]2CCNC[C@@H]2[C@@H]1C(F)(F)F: 0.136
- FC(F)(F)O[C@H]1N[C@H]2CCNC[C@H]2[C@H]1C(F)(F)F: 0.252
- FC(F)(F)O[C@H]1N[C@@H]2CCNC[C@H]2[C@H]1C(F)(F)F: 0.359